# Bonds broken and formed (calculated, gas phase, 298.15 K, bond dissociation enthalpies in kJ/mol, machine-learned potential, ±3 kJ/mol)

C=C(C)c1cccc(S(=O)(=O)OC)c1 + methane (C) → C=C(C)c1cccc(S(C)(=O)=O)c1 + methanol (CO)
Broken: S-O in C=C(C)c1cccc(S(=O)(=O)OC)c1 336, C-H in methane (C) 438
Formed: S-C in C=C(C)c1cccc(S(C)(=O)=O)c1 300, O-H in methanol (CO) 438
ΔH = 774 - 738 = 36 kJ/mol